# Computed conformers (isolated molecules, atoms numbered as in the SMILES, hydrogens last, from a machine-learned potential, ±0.4 kJ/mol)

## CC(=O)c1cccc(/C=C/c2ccc(F)cc2)c1

conformer: shape, relative energy (kJ/mol)
- 1: C1-C2-C4-C5 -1°; C7-C8-C9-C10 180°; C9-C10-C11-C12 -178°, 0.0
- 2: C1-C2-C4-C5 2°; C7-C8-C9-C10 -12°; C9-C10-C11-C12 170°, 0.3
- 3: C1-C2-C4-C5 178°; C7-C8-C9-C10 164°; C9-C10-C11-C12 167°, 0.9
- 4: C1-C2-C4-C5 179°; C7-C8-C9-C10 14°; C9-C10-C11-C12 -167°, 1.1

## CC(=O)c1cccc(/C=C\c2ccc(F)cc2)c1

- 1: C1-C2-C4-C5 179°; C7-C8-C9-C10 -146°; C9-C10-C11-C12 44°, 0.0
- 2: C1-C2-C4-C5 -1°; C7-C8-C9-C10 41°; C9-C10-C11-C12 -142°, 3.0
- 3: C1-C2-C4-C5 -179°; C7-C8-C9-C10 -41°; C9-C10-C11-C12 144°, 3.6
- 4: C1-C2-C4-C5 2°; C7-C8-C9-C10 -141°; C9-C10-C11-C12 -142°, 4.4

## C=C[C@@H]1C[C@@H]2[C@@H]1NN(CO)[C@@H]2S(=O)(=O)C1CCC1

- 1: C1-C2-C3-C4 119°; N7-N8-C9-O10 63°; N8-C9-O10-H30 -61°; N8-C11-S12-O13 -57°; C11-S12-C15-C16 172°, 0.0
- 2: C1-C2-C3-C4 -127°; N7-N8-C9-O10 -177°; N8-C9-O10-H30 37°; N8-C11-S12-O13 -76°; C11-S12-C15-C16 -68°, 14.0
- 3: C1-C2-C3-C4 -126°; N7-N8-C9-O10 -176°; N8-C9-O10-H30 37°; N8-C11-S12-O13 -82°; C11-S12-C15-C16 176°; hydrogen bond O10-H···O14 2.29 Å, 15.8
- 4: C1-C2-C3-C4 -129°; N7-N8-C9-O10 -60°; N8-C9-O10-H30 65°; N8-C11-S12-O13 172°; C11-S12-C15-C16 -84°, 19.5